Reaction thermochemistry (calculated, gas phase, 298.15 K, ±0.6 kcal/mol):

| reaction | ΔH (kcal/mol) | ΔG (kcal/mol) |
| --- | --- | --- |
| CCC(C)(C)CCN + methane, C ⇌ ethane, CC + CCC(C)CCN | 4.4 | 2.9 |